## Deprotonation enthalpies of C=Cc1cc(O)no1, computed (isolated molecules, 298.15 K, ±1.9 kJ/mol)

{"ion_formed": "C=Cc1cc([O-])no1", "atom": "O", "deprotonation_enthalpy_kj_per_mol": 1435}